Distorted molecules, calculated positions (Å) and forces (eV/Å, ±0.009). Atoms in the order of the SMILES, hydrogens last

## C=CCC/C(O)=C\C1CC1

Energy above the relaxed shape: 0.492 eV

24
positions, forces
C 0.295 -3.552 0.877 0.488 0.944 1.450
C -0.523 -2.898 0.057 -0.866 -0.548 -0.552
C -1.057 -1.519 0.263 3.275 0.138 -0.248
C -0.561 -0.619 -0.891 -2.280 0.547 -0.099
C -1.167 0.759 -0.783 0.650 1.069 0.049
O -2.540 0.749 -0.893 1.578 -3.442 -0.394
C -0.459 1.911 -0.617 -2.945 -0.397 -0.126
C 0.959 2.013 -0.488 2.314 0.250 0.257
C 1.547 2.687 0.733 1.626 1.307 -0.670
C 1.731 1.240 0.583 0.586 -1.487 -0.862
H 0.594 -4.568 0.682 0.151 -0.043 0.020
H 0.674 -3.044 1.830 -0.543 -0.872 -1.471
H -0.916 -3.404 -0.846 0.389 0.174 0.513
H -2.094 -1.502 0.306 -1.826 0.076 0.169
H -0.595 -1.130 1.175 -0.461 0.029 0.161
H 0.491 -0.527 -0.954 0.974 -0.129 0.123
H -0.943 -1.038 -1.827 0.169 -0.051 -0.051
H -2.893 1.577 -0.782 -1.010 3.084 0.421
H -1.035 2.864 -0.579 0.326 -0.704 -0.076
H 1.514 2.223 -1.405 -0.069 -0.143 0.246
H 0.879 3.024 1.468 -0.861 0.333 0.796
H 2.431 3.376 0.608 -1.060 -0.988 0.032
H 2.726 0.840 0.287 -0.901 0.426 0.357
H 1.128 0.541 1.169 0.298 0.427 -0.045

## C=C(C)/C=N/OC(=O)Cc1ccco1

Energy above the relaxed shape: 0.218 eV

25
positions, forces
C -2.194 -2.866 -1.316 -0.043 -0.286 -0.066
C -1.194 -2.021 -1.105 0.940 0.481 0.191
C 0.186 -2.453 -0.633 -1.662 1.185 1.278
C -1.433 -0.592 -1.343 1.221 0.774 -0.097
N -0.445 0.242 -1.186 -0.961 -0.524 -0.120
O -0.858 1.582 -1.507 -0.991 -1.865 -0.105
C 0.021 2.512 -1.137 0.626 0.108 -0.072
O -0.272 3.641 -1.363 -0.173 1.225 -0.048
C 1.309 2.076 -0.528 0.728 -0.665 0.149
C 1.107 1.516 0.849 0.599 0.078 -1.040
C 0.298 1.883 1.854 -0.368 -0.050 0.445
C 0.593 0.954 2.914 -0.669 0.376 0.856
C 1.545 0.120 2.471 0.104 0.568 -0.833
O 1.885 0.455 1.190 -0.023 0.022 -0.097
H -2.113 -3.920 -1.178 0.279 -0.512 0.156
H -3.133 -2.534 -1.670 -0.838 0.440 -0.245
H 0.914 -2.144 -1.330 0.950 0.178 -0.751
H 0.191 -3.501 -0.448 0.154 -0.779 -0.041
H 0.382 -1.925 0.322 0.116 -0.287 -0.504
H -2.400 -0.259 -1.703 -0.084 0.067 0.080
H 1.968 2.945 -0.515 -0.112 -0.026 0.048
H 1.769 1.298 -1.163 -0.227 0.333 0.360
H -0.426 2.693 1.811 0.261 -0.317 0.189
H 0.172 0.925 3.906 -0.073 0.054 -0.108
H 2.117 -0.660 2.894 0.246 -0.579 0.375

## C=C[C@H](COC)N/C=C/Oc1ccccc1

Energy above the relaxed shape: 0.691 eV

33
positions, forces
C -2.118 -0.917 0.094 -0.020 0.009 -0.008
C -1.251 -0.963 1.102 0.005 0.009 0.021
C 0.021 -1.769 1.079 0.018 -0.002 0.030
C -0.034 -2.908 2.081 -0.027 0.016 0.010
O -0.089 -2.347 3.376 0.005 0.026 -0.017
C -0.084 -3.341 4.374 0.014 -0.012 -0.004
N 1.210 -0.988 1.374 -0.008 -0.014 -0.006
C 1.574 0.058 0.535 0.008 0.010 -0.019
C 1.145 0.258 -0.713 0.001 0.019 -0.026
O 1.757 1.231 -1.483 0.053 0.003 -0.009
C 0.927 2.079 -2.163 -0.205 0.309 -0.270
C 1.529 2.865 -3.145 -0.132 1.756 -1.822
C 0.818 3.832 -3.966 -4.859 -6.422 8.003
C -0.607 3.875 -3.636 1.918 0.728 -1.280
C -1.194 3.089 -2.655 0.442 0.049 -0.156
C -0.435 2.189 -1.908 0.025 -0.018 0.021
H -3.031 -0.341 0.158 0.015 -0.012 -0.005
H -1.938 -1.460 -0.827 -0.007 0.005 0.004
H -1.441 -0.410 2.016 0.000 -0.012 -0.012
H 0.141 -2.214 0.086 0.002 -0.001 -0.020
H 0.863 -3.528 1.980 0.011 -0.009 -0.003
H -0.919 -3.526 1.896 0.005 -0.005 -0.004
H -0.957 -3.993 4.281 -0.012 -0.014 0.000
H -0.115 -2.838 5.335 -0.001 0.007 0.008
H 0.821 -3.952 4.313 -0.002 -0.004 0.007
H 1.279 -0.767 2.354 -0.006 0.001 0.009
H 2.334 0.718 0.930 0.000 0.010 0.006
H 0.385 -0.325 -1.212 -0.003 -0.004 0.002
H 2.590 2.758 -3.318 0.112 -0.171 0.149
H 1.232 4.368 -4.633 2.877 3.705 -4.627
H -1.203 4.570 -4.209 -0.250 0.006 0.061
H -2.254 3.175 -2.456 0.028 0.043 -0.053
H -0.895 1.597 -1.131 -0.007 -0.009 0.011

## CO/C=C\C(F)F

Energy above the relaxed shape: 3.581 eV

13
positions, forces
C 0.724 -1.225 1.939 5.800 0.900 -5.590
O -0.151 -0.634 0.996 0.863 2.350 -3.205
C 0.528 -0.045 -0.126 3.326 2.578 -2.001
C 0.103 0.897 -1.207 -0.717 -6.997 10.674
C -1.259 0.846 -1.280 -7.456 3.409 2.178
F -1.692 2.250 -1.432 0.428 -0.515 0.794
F -1.812 0.384 -2.362 -0.125 -2.035 -2.671
H 0.174 -1.568 2.635 -4.077 -2.822 4.700
H 1.302 -2.099 1.348 -0.989 1.918 1.777
H 1.430 -0.510 2.450 -0.469 -0.488 -1.049
H 1.749 -0.082 -0.170 -3.050 -0.617 0.864
H 0.480 1.138 -2.041 4.309 1.694 -5.632
H -1.972 0.457 -0.442 2.156 0.625 -0.839

## Cc1ccc(CO/C=C/CO)cc1

Energy above the relaxed shape: 1.297 eV

27
positions, forces
C 3.314 1.978 -1.011 1.165 -1.511 -3.621
C 1.873 1.514 -1.042 3.888 2.111 1.168
C 1.437 0.530 -1.811 -0.259 -3.079 -2.649
C 0.129 0.053 -1.724 1.447 -0.310 -1.578
C -0.692 0.631 -0.818 -2.792 0.291 1.094
C -2.142 0.193 -0.763 -1.136 2.750 -1.146
O -2.712 0.168 0.519 0.698 -1.137 1.328
C -2.249 -0.858 1.362 0.412 -0.566 -1.875
C -1.424 -1.905 1.012 -0.988 2.522 -0.585
C -1.024 -2.918 2.009 -0.074 -0.704 0.159
O 0.409 -2.788 2.292 -1.868 -3.683 -0.938
C -0.291 1.666 0.009 2.354 0.271 -0.674
C 1.076 2.080 -0.139 -4.607 1.947 3.657
H 3.826 1.790 -2.055 -1.053 0.271 1.700
H 3.499 3.003 -0.840 -0.354 1.163 0.461
H 3.943 1.409 -0.360 0.116 -0.445 0.768
H 2.160 0.054 -2.495 -0.586 0.268 0.223
H -0.208 -0.679 -2.473 0.024 0.185 0.728
H -2.253 -0.729 -1.249 -0.220 -1.509 -0.639
H -2.822 0.952 -1.364 1.396 -1.356 1.194
H -2.743 -0.762 2.308 0.025 -0.081 0.397
H -0.960 -1.880 0.002 -0.303 -0.330 0.985
H -1.199 -3.940 1.554 0.458 0.999 0.898
H -1.691 -2.777 2.925 1.095 -0.444 -0.908
H 0.500 -1.927 2.551 0.572 3.376 0.991
H -0.949 2.169 0.705 -0.012 -0.246 -0.058
H 1.308 2.897 0.589 0.601 -0.753 -1.078

## C=CN(C)CCO

Energy above the relaxed shape: 0.379 eV

18
positions, forces
C -0.682 1.065 2.370 -1.746 0.091 -0.972
C 0.118 0.453 1.481 2.345 -0.021 2.511
N -0.079 0.143 0.183 -0.269 -0.153 -1.331
C -1.419 0.347 -0.291 -0.130 1.896 -1.156
C 0.602 -1.045 -0.336 -0.979 -0.381 1.438
C 1.081 -0.850 -1.703 0.242 0.359 -3.467
O 1.988 0.272 -1.847 -1.152 0.189 1.396
H -0.381 1.287 3.372 0.342 -0.023 0.124
H -1.731 1.327 2.101 0.997 -0.163 0.293
H 1.156 0.186 1.848 -1.260 0.280 -0.522
H -1.731 1.429 -0.143 0.437 -1.272 -0.093
H -1.491 0.152 -1.371 0.153 0.009 0.384
H -2.120 -0.273 0.209 -0.790 -0.684 0.621
H 1.440 -1.229 0.314 0.390 -0.074 0.258
H -0.065 -1.936 -0.251 0.336 0.427 -0.225
H 0.223 -0.650 -2.441 0.933 -0.505 1.058
H 1.622 -1.763 -2.093 -0.535 0.998 0.551
H 1.572 0.978 -1.279 0.684 -0.970 -0.868